Calculated reaction thermochemistry (isolated molecules, 298.15 K, from a machine-learned potential, ±0.03 eV):

| reaction | heat of reaction (eV) |
| --- | --- |
| CC (ethane) + C[Si](C)(C)c1cc(C=O)no1 = CC(=O)c1cc([Si](C)(C)C)on1 + C (methane) | -0.463 |
| CC(O)(O)c1cc([Si](C)(C)C)on1 = CC(=O)c1cc([Si](C)(C)C)on1 + O (water) | 0.135 |